Calculated positions (bohr), relaxed positions (bohr), forces (hartree/bohr, ±0.00018) and work on the way back, half of force times distance (hartree), a distorted molecule. Atoms in the order of the SMILES, hydrogens last

## CS[C@H]1C=CC1

atom x y z x0 y0 z0 Fx Fy Fz work
C1 0.481 -3.350 -1.650 0.610 -3.462 -1.616 0.0054 -0.1116 0.0424 0.0073
S2 -0.573 -0.848 -3.185 -0.702 -0.906 -3.438 -0.0245 -0.0208 -0.1448 0.0205
C3 -0.946 1.360 -1.154 -1.030 1.479 -1.036 -0.0639 0.1028 0.0939 0.0143
C4 -2.049 0.711 1.460 -2.121 0.763 1.506 -0.0721 -0.0342 -0.0180 0.0013
C5 -0.231 1.426 2.896 -0.087 1.555 2.794 0.0705 0.0456 -0.0342 0.0098
C6 1.153 2.373 0.443 1.369 2.345 0.461 0.0842 -0.0186 0.0294 0.0096
H7 2.128 -2.787 -0.661 2.325 -2.881 -0.642 0.0226 -0.0056 0.0131 0.0026
H8 -0.871 -4.226 -0.114 -0.749 -4.184 -0.256 0.0213 0.0173 -0.0310 0.0039
H9 1.030 -5.083 -3.029 1.083 -4.944 -2.958 -0.0143 0.0477 0.0292 0.0040
H10 -2.069 3.047 -1.914 -2.006 3.033 -1.975 0.0129 -0.0291 -0.0013 0.0006
H11 -3.816 -0.087 2.040 -3.916 -0.048 2.037 -0.0130 -0.0069 -0.0053 0.0005
H12 0.301 1.830 4.766 0.354 1.660 4.784 -0.0039 -0.0055 0.0218 0.0006
H13 2.921 1.228 -0.089 3.055 1.241 0.043 -0.0164 0.0175 0.0140 -0.0001
H14 1.763 4.343 0.504 1.815 4.349 0.297 -0.0088 0.0013 -0.0091 0.0007

Sum of the work: 0.0757 hartree. Energy above the relaxed shape: 0.0723 hartree